Calculated positions (Å), relaxed molecules. Atoms in no particular order

| atom | x (Å) | y (Å) | z (Å) |
| --- | --- | --- | --- |
| C1 | 0.620 | 3.117 | 0.639 |
| H2 | -3.133 | -0.053 | 0.437 |
| C3 | -1.657 | -3.004 | -0.283 |
| H4 | -0.273 | 3.626 | 0.991 |
| H5 | 1.024 | -0.955 | -0.106 |
| C6 | -1.020 | -0.321 | 0.189 |
| H7 | -1.610 | 1.701 | 0.682 |
| H8 | 1.341 | 1.124 | 0.135 |
| C9 | -1.964 | -4.446 | -0.556 |
| C10 | -0.013 | -1.260 | -0.082 |
| H11 | 5.066 | 3.398 | 0.178 |
| H12 | 1.736 | 4.854 | 0.829 |
| C13 | 0.455 | 1.702 | 0.370 |
| C14 | 1.770 | 3.814 | 0.522 |
| H15 | 2.451 | 2.150 | -1.425 |
| F16 | -3.257 | -4.731 | -0.385 |
| F17 | -1.646 | -4.788 | -1.812 |
| B18 | 3.143 | 3.274 | 0.013 |
| F19 | -1.267 | -5.259 | 0.250 |
| O20 | 4.276 | 3.760 | 0.587 |
| H21 | -3.697 | -2.419 | 0.018 |
| C22 | -0.745 | 1.094 | 0.433 |
| C23 | -2.667 | -2.094 | -0.011 |
| C24 | -0.328 | -2.585 | -0.316 |
| H25 | 0.456 | -3.301 | -0.522 |
| C26 | -2.344 | -0.763 | 0.224 |
| O27 | 3.282 | 2.361 | -1.000 |

SMILES: OB(O)/C=C\C=C\c1ccc(C(F)(F)F)cc1


| atom | x (Å) | y (Å) | z (Å) |
| --- | --- | --- | --- |
| C1 | 1.396 | -2.604 | -0.932 |
| H2 | -2.915 | 2.337 | 2.175 |
| O3 | -0.074 | 0.613 | 0.072 |
| C4 | -0.696 | 1.029 | -1.059 |
| C5 | 2.757 | -1.555 | 0.750 |
| C6 | 0.774 | -0.470 | -0.040 |
| C7 | -2.584 | 2.283 | 0.083 |
| H8 | 1.196 | -3.434 | -1.595 |
| H9 | -2.156 | 2.116 | -2.031 |
| H10 | -0.215 | 0.730 | -1.982 |
| H11 | -2.174 | 0.819 | 1.593 |
| C12 | 2.519 | -2.620 | -0.114 |
| H13 | 3.201 | -3.456 | -0.146 |
| H14 | 3.627 | -1.561 | 1.391 |
| C15 | 0.510 | -1.531 | -0.895 |
| H16 | -0.381 | -1.533 | -1.507 |
| H17 | 2.057 | 0.364 | 1.450 |
| O18 | -3.553 | 2.990 | -0.132 |
| C19 | -2.196 | 1.902 | 1.487 |
| H20 | -1.192 | 2.261 | 1.710 |
| C21 | -1.792 | 1.797 | -1.065 |
| C22 | 1.887 | -0.475 | 0.791 |

SMILES: CC(=O)/C=C\Oc1ccccc1


| atom | x (Å) | y (Å) | z (Å) |
| --- | --- | --- | --- |
| H1 | 0.462 | 2.174 | -2.110 |
| O2 | -1.277 | 0.957 | 2.752 |
| O3 | -2.223 | -1.375 | 2.255 |
| H4 | -1.011 | -0.094 | -2.217 |
| O5 | -0.491 | -0.938 | 4.107 |
| C6 | 0.069 | -0.661 | 0.394 |
| H7 | -0.027 | -1.569 | -2.146 |
| H8 | -2.210 | 1.170 | 2.837 |
| C9 | -0.016 | -0.514 | -2.415 |
| P10 | -1.061 | -0.605 | 2.676 |
| H11 | 1.653 | 0.683 | 0.251 |
| O12 | 0.229 | -0.741 | 1.785 |
| H13 | 2.147 | 1.921 | -1.620 |
| H14 | 1.616 | 1.421 | -3.229 |
| N15 | 1.021 | 0.168 | -1.676 |
| C16 | 0.926 | 0.096 | -0.295 |
| H17 | 0.195 | -0.430 | -3.478 |
| H18 | -0.608 | -1.868 | 4.321 |
| C19 | 1.320 | 1.494 | -2.184 |
| H20 | -0.712 | -1.287 | -0.009 |

SMILES: CN(C)/C=C/OP(=O)(O)O